Computed enthalpies of isomers (isolated molecules, 298.15 K, ±0.2 kcal/mol):

C2ClN3O2

isomer	relative enthalpy (kcal/mol)
O=C(Cl)c1nnno1	0.0
O=C(Cl)c1nnon1	9.1

C6H10O4

isomer	relative enthalpy (kcal/mol)
O=C(O)[C@H]1COC[C@@H]1CO	0.0
O=C(O)[C@H]1COC[C@H]1CO	0.5

C12H14OS

isomer	relative enthalpy (kcal/mol)
C=C(/C=C/SC)c1ccc(OC)cc1	0.0
C=C(/C=C\SC)c1ccc(OC)cc1	1.2

C8H10F3NO

isomer	relative enthalpy (kcal/mol)
NC(=O)[C@H]1C=CCC[C@@H]1C(F)(F)F	0.0
NC(=O)[C@H]1C=CCC[C@H]1C(F)(F)F	1.5

C7H11NO3

isomer	relative enthalpy (kcal/mol)
O=C(CC1CCC1)O/N=C\O	0.0
O=C(CC1CCC1)O/N=C/O	3.2

C4H6N2O3S

isomer	relative enthalpy (kcal/mol)
C[S@](=O)/C=C/C=N/[N+](=O)[O-]	0.0
C[S@](=O)/C=C/C=N\[N+](=O)[O-]	1.5
C[S@](=O)/C=C\C=N\[N+](=O)[O-]	1.6
C[S@](=O)/C=C\C=N/[N+](=O)[O-]	2.9

C10H16BrNO3S2

isomer	relative enthalpy (kcal/mol)
CS(=O)(=O)[C@]12S[C@H](Br)C[C@H]1CCC[C@@H]2/C=N/O	0.0
CS(=O)(=O)[C@]12S[C@H](Br)C[C@H]1CCC[C@@H]2/C=N\O	0.4
CS(=O)(=O)[C@]12S[C@H](Br)C[C@H]1CCC[C@H]2/C=N\O	0.6
CS(=O)(=O)[C@]12S[C@H](Br)C[C@@H]1CCC[C@H]2/C=N/O	5.3

C5H11FOS

isomer	relative enthalpy (kcal/mol)
CS[C@H](CO)CCF	0.0
COCC[C@H](F)SC	8.3
C[S@](=O)CCCCF	11.5